Electron affinities of radicals (computed, isolated molecules, 298.15 K, machine-learned potential, ±0.6 kcal/mol)

| radical | anion | electron affinity (kcal/mol) |
| --- | --- | --- |
| CC(=O)Oc1cccc(C[NH])c1 | CC(=O)Oc1cccc(C[NH-])c1 | 28.6 |
| CC(=O)Oc1cccc(C[CH]C#N)c1 | CC(=O)Oc1cccc(C[CH-]C#N)c1 | 39.3 |
| CC(=O)c1cccc(C[CH]C#N)c1 | CC(=O)c1cccc(C[CH-]C#N)c1 | 43.2 |
| CC(=O)Nc1cccc(Cc2ccc([NH])cc2)c1 | CC(=O)Nc1cccc(Cc2ccc([NH-])cc2)c1 | 43.2 |
| [CH2]C(=O)Nc1cccc(Cc2ccc(N)cc2)c1 | [CH2-]C(=O)Nc1cccc(Cc2ccc(N)cc2)c1 | 45.0 |
| [CH2]C(=O)OCc1cccc(ON=O)c1 | [CH2-]C(=O)OCc1cccc(ON=O)c1 | 47.8 |
| [CH2]C(=O)OCc1cccc(P(=O)(O)O)c1 | [CH2-]C(=O)OCc1cccc(P(=O)(O)O)c1 | 49.1 |
| [CH2]C(=O)c1cccc(CCC(=O)O)c1 | [CH2-]C(=O)c1cccc(CCC(=O)O)c1 | 49.2 |
| CC(=O)c1cccc(C[CH]C(=O)O)c1 | CC(=O)c1cccc(C[CH-]C(=O)O)c1 | 50.4 |
| [CH2]C(=O)OCc1cccc(C(=O)OO)c1 | [CH2-]C(=O)OCc1cccc(C(=O)OO)c1 | 50.7 |
| [CH2]C(=O)Oc1cccc(CN)c1 | [CH2-]C(=O)Oc1cccc(CN)c1 | 52.2 |
| [CH2]C(=O)Oc1cccc(CCc2ccccc2)c1 | [CH2-]C(=O)Oc1cccc(CCc2ccccc2)c1 | 53.0 |
| [CH2]C(=O)c1cccc(CCC#N)c1 | [CH2-]C(=O)c1cccc(CCC#N)c1 | 53.0 |
| [CH2]C(=O)Oc1cccc(Cc2cccs2)c1 | [CH2-]C(=O)Oc1cccc(Cc2cccs2)c1 | 53.4 |
| [CH2]C(=O)Oc1cccc(CCO)c1 | [CH2-]C(=O)Oc1cccc(CCO)c1 | 54.6 |
| [CH2]C(=O)Oc1cccc(CCC#N)c1 | [CH2-]C(=O)Oc1cccc(CCC#N)c1 | 56.2 |
| CC(=O)OCc1cccc(C(=O)O[O])c1 | CC(=O)OCc1cccc(C(=O)O[O-])c1 | 56.8 |
| CC(=O)Oc1cccc(CC[O])c1 | CC(=O)Oc1cccc(CC[O-])c1 | 57.1 |
| CC(=O)[N]c1cccc(Cc2ccc(N)cc2)c1 | CC(=O)[N-]c1cccc(Cc2ccc(N)cc2)c1 | 61.6 |
| CC(=O)c1cccc(CCC([O])=O)c1 | CC(=O)c1cccc(CCC(=O)[O-])c1 | 87.3 |
| CC(=O)OCc1cccc(P([O])(=O)O)c1 | CC(=O)OCc1cccc(P(=O)([O-])O)c1 | 102.7 |
| CC(=O)OCc1cccc(OS([O])(=O)=O)c1 | CC(=O)OCc1cccc(OS(=O)(=O)[O-])c1 | 118.9 |